Isomers (computed, gas phase, 298.15 K)

**C11H20N2O2 (±1 kJ/mol)**

isomer: enthalpy above the lowest of these (kJ/mol)
CCO[C@H]1NCC[C@H]2CCCN(C=O)[C@H]21: 0
CCO[C@H]1NCC[C@@H]2CCCN(C=O)[C@H]21: 2
CCO[C@H]1NCC[C@@H]2CCCN(C=O)[C@@H]21: 2
CCO[C@H]1NCC[C@H]2CCCN(C=O)[C@@H]21: 16

**C6H11NS (±0.8 kJ/mol)**

CS[C@H]1C[N@]1C1CC1: 0
CS[C@H]1C[N@@]1C1CC1: 1

**C15H16FN (±1.1 kJ/mol)**

C=C[C@H](CC#N)C[C@@H](C=C)c1ccc(F)cc1: 0
C=C[C@H](CC#N)C[C@H](C=C)c1ccc(F)cc1: 2

**C7H11N3O2S2 (±3 kJ/mol)**

CN(C)[C@H](N)c1cc(SC(=O)O)ns1: 0
O=S(=O)(Nc1ncsn1)C1CCCC1: 5
O=S(=O)(Nc1cc[nH]c1)[C@H]1CNCS1: 59
O=S(=O)(Nc1nncs1)C1CCCC1: 81
CCc1nnc(S)c(N)c1S(C)(=O)=O: 98
C=CCS(=O)(=O)c1cc(NN)c(N)s1: 216

**C9H13F3OS (±1 kJ/mol)**

CS[C@H]1CC[C@@H](C=O)[C@H](C(F)(F)F)C1: 0
CS[C@H]1CC[C@H](C=O)[C@@H](C(F)(F)F)C1: 1
CS[C@H]1CC[C@@H](C=O)[C@@H](C(F)(F)F)C1: 6
CS[C@H]1CC[C@H](C=O)[C@H](C(F)(F)F)C1: 9

**C11H9ClF2 (±3 kJ/mol)**

FC(F)/C=C/C=C/c1ccc(Cl)cc1: 0
FC(F)C=C=CCc1ccc(Cl)cc1: 78

**C6H9Cl (±0.7 kJ/mol)**

C=CC/C=C/CCl: 0
C=CC/C=C\CCl: 7

**C5H9BrO (±1.4 kJ/mol)**

CC(C)CC(=O)Br: 0
CC(=O)[C@H](C)CBr: 20
CC[C@H](Br)C(C)=O: 23
CC(C)(C=O)CBr: 40
C[C@H](CBr)CC=O: 43
C[C@H](C=O)CCBr: 45
O=CCCCCBr: 51
C[C@H]1C[C@H](Br)CO1: 55
C=CCC[C@H](O)Br: 86
OCC[C@H]1C[C@@H]1Br: 135
CC[C@H](Br)[C@H]1CO1: 136
CO[C@H]1C[C@]1(C)Br: 166